Computed conformers (isolated molecules, atoms numbered as in the SMILES, hydrogens last, from a machine-learned potential, ±0.004 eV):

**CCOc1ccc(CC)cc1**

conformer,shape,relative energy (eV)
1,C1-C2-O3-C4 -179°; C2-O3-C4-C5 -2°; C6-C7-C8-C9 96°,0.000
2,C1-C2-O3-C4 179°; C2-O3-C4-C5 0°; C6-C7-C8-C9 89°,0.000
3,C1-C2-O3-C4 79°; C2-O3-C4-C5 3°; C6-C7-C8-C9 89°,0.052
4,C1-C2-O3-C4 -77°; C2-O3-C4-C5 175°; C6-C7-C8-C9 -93°,0.053
5,C1-C2-O3-C4 79°; C2-O3-C4-C5 2°; C6-C7-C8-C9 171°,0.093

**C#C/C=C\c1cccc(C=C)c1**

conformer,shape,relative energy (eV)
1,C3-C4-C5-C6 -179°; C8-C9-C10-C11 -176°,0.000
2,C3-C4-C5-C6 -178°; C8-C9-C10-C11 -5°,0.007
3,C3-C4-C5-C6 2°; C8-C9-C10-C11 2°,0.011
4,C3-C4-C5-C6 -1°; C8-C9-C10-C11 -176°,0.013

**NC(=O)[C@H]1CC[C@H](c2ccc([N+](=O)[O-])cc2)C1=O**

conformer,shape,relative energy (eV)
1,H19-N1-C2-O3 -9°; N1-C2-C4-C5 -171°; C6-C7-C8-C9 0°; C10-C11-N12-O13 0°; hydrogen bond N1-H···O18 2.10 Å,0.000
2,H19-N1-C2-O3 -10°; N1-C2-C4-C5 -177°; C6-C7-C8-C9 175°; C10-C11-N12-O13 179°; hydrogen bond N1-H···O18 2.23 Å,0.022
3,H19-N1-C2-O3 -164°; N1-C2-C4-C5 -174°; C6-C7-C8-C9 -105°; C10-C11-N12-O13 1°; hydrogen bond N1-H···O18 2.20 Å,0.060

**NC(=O)[C@H]1CC[C@@H](c2ccc([N+](=O)[O-])cc2)C1=O**

conformer,shape,relative energy (eV)
1,H19-N1-C2-O3 -9°; N1-C2-C4-C5 -176°; C6-C7-C8-C9 -119°; C10-C11-N12-O13 1°; hydrogen bond N1-H···O18 2.25 Å,0.000
2,H19-N1-C2-O3 -164°; N1-C2-C4-C5 -174°; C6-C7-C8-C9 4°; C10-C11-N12-O13 -179°; hydrogen bond N1-H···O18 2.21 Å,0.008
3,H19-N1-C2-O3 -163°; N1-C2-C4-C5 -169°; C6-C7-C8-C9 10°; C10-C11-N12-O13 -180°; hydrogen bond N1-H···O18 2.09 Å,0.042
4,H19-N1-C2-O3 -159°; N1-C2-C4-C5 -179°; C6-C7-C8-C9 -98°; C10-C11-N12-O13 1°; hydrogen bond N1-H···O18 2.18 Å,0.056